## Conformers, computed (isolated molecules, atoms numbered as in the SMILES, hydrogens last, ±0.1 kcal/mol)

### CN(C)[C@H]1C[N@]1CCO

conformer,shape,ΔE (kcal/mol)
1,C1-N2-C4-C5 -149°; C5-N6-C7-C8 -162°; N6-C7-C8-O9 -56°; C7-C8-O9-H23 39°; hydrogen bond O9-H···N6 2.22 Å,0.00
2,C1-N2-C4-C5 92°; C5-N6-C7-C8 95°; N6-C7-C8-O9 57°; C7-C8-O9-H23 -43°; hydrogen bond O9-H···N6 2.26 Å,0.25
3,C1-N2-C4-C5 -23°; C5-N6-C7-C8 -162°; N6-C7-C8-O9 -57°; C7-C8-O9-H23 40°; hydrogen bond O9-H···N6 2.24 Å,0.40
4,C1-N2-C4-C5 102°; C5-N6-C7-C8 -158°; N6-C7-C8-O9 60°; C7-C8-O9-H23 -63°,0.65
5,C1-N2-C4-C5 -145°; C5-N6-C7-C8 100°; N6-C7-C8-O9 -59°; C7-C8-O9-H23 64°,1.66

### CN(C)[C@H]1C[N@@]1CCO

conformer,shape,ΔE (kcal/mol)
1,C1-N2-C4-C5 80°; C5-N6-C7-C8 -91°; N6-C7-C8-O9 -57°; C7-C8-O9-H23 42°; hydrogen bond O9-H···N6 2.24 Å,0.00
2,C1-N2-C4-C5 -160°; C5-N6-C7-C8 -180°; N6-C7-C8-O9 54°; C7-C8-O9-H23 -42°; hydrogen bond O9-H···N6 2.21 Å,0.50
3,C1-N2-C4-C5 77°; C5-N6-C7-C8 0°; N6-C7-C8-O9 73°; C7-C8-O9-H23 -17°; hydrogen bond O9-H···N2 1.83 Å,1.43
4,C1-N2-C4-C5 -159°; C5-N6-C7-C8 -99°; N6-C7-C8-O9 60°; C7-C8-O9-H23 -65°,1.72
5,C1-N2-C4-C5 -158°; C5-N6-C7-C8 -90°; N6-C7-C8-O9 70°; C7-C8-O9-H23 -172°,2.80

### C[S@](=O)[C@@H]1CCN1

conformer,shape,ΔE (kcal/mol)
1,C1-S2-C4-C5 175°,0.00
2,C1-S2-C4-C5 152°,1.67
3,C1-S2-C4-C5 -71°,1.98
4,C1-S2-C4-C5 50°,2.10
5,C1-S2-C4-C5 49°,4.01

### C[S@](=O)[C@H](O)C(=O)Cc1ccc([N+](=O)[O-])cc1

conformer,shape,ΔE (kcal/mol)
1,C1-S2-C4-O5 -61°; S2-C4-O5-H22 -110°; S2-C4-C6-O7 112°; C4-C6-C8-C9 -62°; C6-C8-C9-C10 -78°; hydrogen bond O5-H···O7 1.97 Å,0.00
2,C1-S2-C4-O5 -61°; S2-C4-O5-H22 -110°; S2-C4-C6-O7 112°; C4-C6-C8-C9 -61°; C6-C8-C9-C10 -74°; hydrogen bond O5-H···O7 1.97 Å,0.03
3,C1-S2-C4-O5 -60°; S2-C4-O5-H22 -111°; S2-C4-C6-O7 112°; C4-C6-C8-C9 128°; C6-C8-C9-C10 -100°; hydrogen bond O5-H···O7 1.97 Å,0.86
4,C1-S2-C4-O5 -62°; S2-C4-O5-H22 -109°; S2-C4-C6-O7 110°; C4-C6-C8-C9 132°; C6-C8-C9-C10 -102°; hydrogen bond O5-H···O7 1.98 Å,0.86

### C[S@](=O)[C@@H](O)C(=O)Cc1ccc([N+](=O)[O-])cc1

conformer,shape,ΔE (kcal/mol)
1,C1-S2-C4-O5 -69°; S2-C4-O5-H22 114°; S2-C4-C6-O7 -111°; C4-C6-C8-C9 60°; C6-C8-C9-C10 -102°; hydrogen bond O5-H···O7 1.98 Å,0.00
2,C1-S2-C4-O5 -71°; S2-C4-O5-H22 115°; S2-C4-C6-O7 -111°; C4-C6-C8-C9 -134°; C6-C8-C9-C10 -75°; hydrogen bond O5-H···O7 1.99 Å,0.52
3,C1-S2-C4-O5 -70°; S2-C4-O5-H22 113°; S2-C4-C6-O7 -109°; C4-C6-C8-C9 -137°; C6-C8-C9-C10 -77°; hydrogen bond O5-H···O7 2.00 Å,0.53

### COCS(=O)(=O)[C@]1(C#C[C@H]2[C@H](N)OO[C@H]2F)CC[C@@H]1N

conformer,shape,ΔE (kcal/mol)
1,C1-O2-C3-S4 -77°; O2-C3-S4-O5 52°; C3-S4-C7-C8 62°; C10-C11-N12-H28 -179°; C18-C19-N20-H36 -53°,0.00
2,C1-O2-C3-S4 -87°; O2-C3-S4-O5 51°; C3-S4-C7-C8 -45°; C10-C11-N12-H28 176°; C18-C19-N20-H36 -176°; hydrogen bond N20-H···O5 2.29 Å,0.33
3,C1-O2-C3-S4 70°; O2-C3-S4-O5 31°; C3-S4-C7-C8 -55°; C10-C11-N12-H28 -61°; C18-C19-N20-H36 -31°,2.85
4,C1-O2-C3-S4 82°; O2-C3-S4-O5 -163°; C3-S4-C7-C8 -50°; C10-C11-N12-H28 47°; C18-C19-N20-H36 173°; hydrogen bond N12-H···O2 2.10 Å; hydrogen bond N20-H···O5 2.28 Å,4.08
5,C1-O2-C3-S4 84°; O2-C3-S4-O5 -55°; C3-S4-C7-C8 51°; C10-C11-N12-H28 -64°; C18-C19-N20-H36 77°,5.03